Acidities, calculated (gas phase, 298.15 K, ±0.02 eV):

NCc1cc(CN)on1

ion formed: atom; deprotonation enthalpy (eV)
[NH-]Cc1cc(CN)no1: N; 16.646
[NH-]Cc1cc(CN)on1: N; 16.731

CC(=O)OCC#CCN

[CH2-]C(=O)OCC#CCN: C; 15.955
CC(=O)OCC#CC[NH-]: N; 16.869

NCc1nc(N)co1

[NH-]c1coc(CN)n1: N; 16.001
[NH-]Cc1nc(N)co1: N; 16.907

NC(=O)N[N+](=O)[O-]

NC(=O)[N-][N+](=O)[O-]: N; 14.308
[NH-]C(=O)N[N+](=O)[O-]: N; 14.931

CN=NCO

CN=NC[O-]: O; 16.092

C=CCSC=CC(=O)O

C=CCSC=CC(=O)[O-]: O; 14.852